Tautomeric equilibria, computed (isolated molecules, 298.15 K, machine-learned potential, ±0.4 kcal/mol)

| tautomer A | tautomer B | ΔH (A to B) (kcal/mol) | ΔG (A to B) (kcal/mol) |
| --- | --- | --- | --- |
| CC(=O)c1cccnn1 | C=C(O)c1cccnn1 | 8.3 | 9.2 |
| CC(=NO)N1CCCO1 | CC(N=O)N1CCCO1 | 20.4 | 20.4 |
| O=C(O)C1CNC1=O | O=C(O)C1CN=C1O | 16.9 | 17.2 |
| O=C(O)C1CNC1=O | O=C(O)C1=C(O)NC1 | 20.4 | 20.8 |
| O=C(O)C1CNC1=O | OC1=NCC1=C(O)O | 38.6 | 38.6 |
| O=C(O)C1CNC1=O | O=C1NCC1=C(O)O | 19.1 | 19.4 |
| NC(=O)CSCBr | NC(O)=CSCBr | 18.1 | 18.1 |
| NC(=O)CSCBr | N=C(O)CSCBr | 11.0 | 11.4 |
| CSc1ccccc1O | CSC1=CC=CCC1=O | 20.7 | 20.0 |
| COC=NO | COCN=O | 20.6 | 20.5 |
| N#CCC(=N)OCC=O | N#CCC(=N)OC=CO | 6.8 | 6.7 |
| OOCC=CS | OOCCC=S | 0.4 | 0.3 |
| CC(=O)SCC(N)=O | C=C(O)SCC(N)=O | 18.7 | 19.5 |
| CC(=O)SCC(N)=O | C=C(O)SCC(=N)O | 33.3 | 34.4 |
| CC(=O)SCC(N)=O | CC(=O)SC=C(N)O | 21.8 | 21.2 |
| CC(=O)SCC(N)=O | CC(=O)SCC(=N)O | 12.6 | 13.1 |
| O=Cc1nn[nH]n1 | O=Cc1nnn[nH]1 | -0.8 | -0.8 |
| O=Cc1nn[nH]n1 | OC=C1N=NN=N1 | 20.9 | 21.1 |
| COC1NC(=O)C1C=O | COC1NC(O)=C1C=O | 19.9 | 20.6 |
| COC1NC(=O)C1C=O | COC1NC(=O)C1=CO | 6.6 | 7.1 |
| COC1NC(=O)C1C=O | COC1N=C(O)C1=CO | 23.0 | 23.4 |
| COC1NC(=O)C1C=O | COC1N=C(O)C1C=O | 16.5 | 16.7 |
| CC(=O)C=C(O)Cl | C=C(O)C=C(O)Cl | 19.0 | 19.3 |
| CC(=O)C=C(O)Cl | C=C(O)CC(=O)Cl | 7.2 | 7.2 |
| CC(=O)C=C(O)Cl | CC(O)=CC(=O)Cl | -7.0 | -6.7 |
| CC(=O)C=C(O)Cl | CC(=O)CC(=O)Cl | -3.3 | -4.5 |